# Conformers of CO[C@@H]1C[C@H](C2CC2)C(=O)O1, calculated (gas phase, atoms numbered as in the SMILES, hydrogens last, ±0.4 kJ/mol)

{"conformer": "1", "shape": "C1-O2-C3-C4 -179°; C4-C5-C6-C7 -160°", "delta_e_kj_per_mol": 0.0}
{"conformer": "2", "shape": "C1-O2-C3-C4 -177°; C4-C5-C6-C7 158°", "delta_e_kj_per_mol": 2.0}
{"conformer": "3", "shape": "C1-O2-C3-C4 -176°; C4-C5-C6-C7 -85°", "delta_e_kj_per_mol": 3.1}
{"conformer": "4", "shape": "C1-O2-C3-C4 -176°; C4-C5-C6-C7 -39°", "delta_e_kj_per_mol": 3.5}
{"conformer": "5", "shape": "C1-O2-C3-C4 -84°; C4-C5-C6-C7 162°", "delta_e_kj_per_mol": 12.3}